Vibrations, computed (isolated molecules, harmonic):

**NCCNC(=O)CC(=O)O, C5H10N2O3**

Frequencies (harmonic, cm-1): 26, 54, 89, 100, 145, 196, 272, 286, 342, 377, 407, 502, 530, 602, 650, 680, 785, 830, 884, 895, 910, 931, 975, 1003, 1020, 1108, 1137, 1200, 1205, 1243, 1281, 1292, 1336, 1356, 1404, 1432, 1448, 1490, 1513, 1518, 1577, 1663, 1702, 1838, 3022, 3028, 3055, 3094, 3126, 3138, 3363, 3512, 3600, 3607
Zero-point energy: 435.3 kJ/mol
Entropy at 298.15 K (vibrations below 60 cm^-1 counted as 60): 428.6 J/(mol K)
Rotational constants (GHz): 3.252, 0.554, 0.496

**NCCNC(=O)C[C@H]1CO1, C6H12N2O2**

Frequencies (harmonic, cm-1): 72, 95, 117, 139, 150, 212, 262, 303, 337, 360, 375, 497, 530, 585, 664, 752, 776, 829, 856, 868, 913, 926, 967, 985, 1064, 1079, 1102, 1117, 1154, 1180, 1203, 1224, 1235, 1280, 1299, 1309, 1344, 1361, 1408, 1437, 1449, 1471, 1484, 1523, 1549, 1585, 1656, 1737, 2991, 3047, 3052, 3069, 3100, 3122, 3125, 3136, 3209, 3496, 3558, 3594
Zero-point energy: 498.3 kJ/mol
Entropy at 298.15 K (vibrations below 60 cm^-1 counted as 60): 416.3 J/(mol K)
Rotational constants (GHz): 1.899, 1.024, 0.858

**NCCNC(=O)CC=O, C5H10N2O2**

Frequencies (harmonic, cm-1): 20, 42, 81, 109, 132, 211, 255, 288, 303, 407, 470, 512, 569, 636, 746, 809, 834, 905, 921, 997, 1014, 1042, 1068, 1108, 1146, 1187, 1202, 1248, 1286, 1334, 1335, 1398, 1407, 1432, 1458, 1513, 1518, 1555, 1662, 1734, 1780, 2984, 3015, 3021, 3057, 3093, 3123, 3133, 3510, 3599, 3625
Zero-point energy: 417.7 kJ/mol
Entropy at 298.15 K (vibrations below 60 cm^-1 counted as 60): 421.7 J/(mol K)
Rotational constants (GHz): 2.976, 0.739, 0.645

**NCCNC(=O)CCc1ccccc1, C11H16N2O**

Frequencies (harmonic, cm-1): 38, 43, 57, 71, 80, 131, 146, 196, 204, 265, 320, 349, 364, 411, 425, 490, 501, 527, 568, 628, 639, 710, 715, 765, 783, 814, 863, 881, 900, 918, 932, 964, 990, 994, 1006, 1016, 1019, 1050, 1078, 1099, 1109, 1138, 1170, 1178, 1199, 1199, 1225, 1234, 1270, 1297, 1332, 1356, 1358, 1370, 1384, 1403, 1420, 1474, 1481, 1486, 1496, 1503, 1532, 1559, 1630, 1652, 1662, 1738, 3015, 3046, 3056, 3070, 3089, 3101, 3115, 3135, 3164, 3178, 3187, 3195, 3206, 3504, 3585, 3650
Zero-point energy: 682.4 kJ/mol
Entropy at 298.15 K (vibrations below 60 cm^-1 counted as 60): 494.3 J/(mol K)
Rotational constants (GHz): 0.884, 0.628, 0.456